# Bond lengths and angles, computed (gas phase, atoms numbered as in the SMILES, hydrogens last)

## C#C[C@@H]1CC[C@@H](C)[C@@H](/C=C\[C@]2(O)CO[C@H]3CNCC[C@H]3CN2)C1

| bond | length (Å) |
| --- | --- |
| C1#C2 | 1.207 |
| C2-C3 | 1.467 |
| C3-C4 | 1.535 |
| C4-C5 | 1.525 |
| C5-C6 | 1.532 |
| C6-C7 | 1.527 |
| C6-C8 | 1.543 |
| C8-C9 | 1.499 |
| C9=C10 | 1.337 |
| C10-C11 | 1.508 |
| C11-O12 | 1.428 |
| C11-C13 | 1.530 |
| C13-O14 | 1.418 |
| O14-C15 | 1.419 |
| C15-C16 | 1.514 |
| C16-N17 | 1.463 |
| N17-C18 | 1.471 |
| C18-C19 | 1.521 |
| C19-C20 | 1.535 |
| C20-C21 | 1.525 |
| C21-N22 | 1.459 |
| C8-C23 | 1.531 |
| C23-C3 | 1.536 |
| N22-C11 | 1.446 |
| C20-C15 | 1.547 |

| angle | value (degrees) |
| --- | --- |
| C1-C2-C3 | 179.6 |
| C2-C3-C4 | 110.8 |
| C2-C3-C23 | 111.1 |
| C4-C3-C23 | 110.3 |
| C3-C4-C5 | 111.3 |
| C4-C5-C6 | 112.5 |
| C5-C6-C7 | 111.7 |
| C5-C6-C8 | 109.0 |
| C7-C6-C8 | 114.0 |
| C6-C8-C9 | 112.3 |
| C6-C8-C23 | 111.4 |
| C9-C8-C23 | 110.3 |
| C8-C9-C10 | 127.7 |
| C9-C10-C11 | 126.8 |

## C#C[C@@H]1CC[C@@H](C)[C@H](/C=C/[C@@]2(O)CO[C@H]3CNCC[C@H]3CN2)C1

| bond | length (Å) |
| --- | --- |
| C1#C2 | 1.206 |
| C2-C3 | 1.462 |
| C3-C4 | 1.531 |
| C4-C5 | 1.521 |
| C5-C6 | 1.529 |
| C6-C7 | 1.524 |
| C6-C8 | 1.531 |
| C8-C9 | 1.505 |
| C9=C10 | 1.332 |
| C10-C11 | 1.507 |
| C11-O12 | 1.418 |
| C11-C13 | 1.526 |
| C13-O14 | 1.410 |
| O14-C15 | 1.421 |
| C15-C16 | 1.517 |
| C16-N17 | 1.464 |
| N17-C18 | 1.466 |
| C18-C19 | 1.523 |
| C19-C20 | 1.538 |
| C20-C21 | 1.530 |
| C21-N22 | 1.459 |
| C8-C23 | 1.536 |
| C23-C3 | 1.530 |
| N22-C11 | 1.459 |
| C20-C15 | 1.547 |

| angle | value (degrees) |
| --- | --- |
| C1-C2-C3 | 178.5 |
| C2-C3-C4 | 111.5 |
| C2-C3-C23 | 110.9 |
| C4-C3-C23 | 109.8 |
| C3-C4-C5 | 110.4 |
| C4-C5-C6 | 113.1 |
| C5-C6-C7 | 109.7 |
| C5-C6-C8 | 109.8 |
| C7-C6-C8 | 112.0 |
| C6-C8-C9 | 115.7 |
| C6-C8-C23 | 111.3 |
| C9-C8-C23 | 107.3 |
| C8-C9-C10 | 125.9 |
| C9-C10-C11 | 126.1 |

## C#C[C@@H]1CC[C@@H](C)[C@@H]1C(C)C

| bond | length (Å) |
| --- | --- |
| C1#C2 | 1.207 |
| C2-C3 | 1.465 |
| C3-C4 | 1.534 |
| C4-C5 | 1.526 |
| C5-C6 | 1.544 |
| C6-C7 | 1.524 |
| C6-C8 | 1.553 |
| C8-C9 | 1.527 |
| C9-C10 | 1.525 |
| C9-C11 | 1.525 |
| C8-C3 | 1.550 |

| angle | value (degrees) |
| --- | --- |
| C1-C2-C3 | 179.1 |
| C2-C3-C4 | 110.5 |
| C2-C3-C8 | 112.8 |
| C4-C3-C8 | 102.2 |
| C3-C4-C5 | 102.6 |
| C4-C5-C6 | 104.7 |
| C5-C6-C7 | 111.3 |
| C5-C6-C8 | 105.7 |
| C7-C6-C8 | 112.0 |
| C6-C8-C9 | 115.2 |
| C6-C8-C3 | 105.2 |
| C9-C8-C3 | 115.0 |
| C8-C9-C10 | 111.0 |
| C8-C9-C11 | 111.6 |

## C#C[C@@H]1CC[C@H](C)c2ncccc21

| bond | length (Å) |
| --- | --- |
| C1#C2 | 1.206 |
| C2-C3 | 1.468 |
| C3-C4 | 1.531 |
| C4-C5 | 1.519 |
| C5-C6 | 1.525 |
| C6-C7 | 1.524 |
| C6-C8 | 1.515 |
| C8:N9 | 1.342 |
| N9:C10 | 1.330 |
| C10:C11 | 1.390 |
| C11:C12 | 1.383 |
| C12:C13 | 1.392 |
| C13-C3 | 1.518 |
| C13:C8 | 1.399 |

| angle | value (degrees) |
| --- | --- |
| C1-C2-C3 | 179.3 |
| C2-C3-C4 | 111.1 |
| C2-C3-C13 | 110.3 |
| C4-C3-C13 | 111.2 |
| C3-C4-C5 | 109.8 |
| C4-C5-C6 | 111.4 |
| C5-C6-C7 | 111.0 |
| C5-C6-C8 | 111.9 |
| C7-C6-C8 | 111.5 |
| C6-C8-N9 | 115.7 |
| C6-C8-C13 | 122.3 |
| N9-C8-C13 | 122.0 |
| C8-N9-C10 | 118.7 |
| N9-C10-C11 | 123.5 |

## C#C[C@@H]1CC[C@@H](C[C@@H]2CC[C@H](Cc3nnns3)SCOC2)CCS1

| bond | length (Å) |
| --- | --- |
| C1#C2 | 1.206 |
| C2-C3 | 1.461 |
| C3-C4 | 1.535 |
| C4-C5 | 1.530 |
| C5-C6 | 1.534 |
| C6-C7 | 1.531 |
| C7-C8 | 1.533 |
| C8-C9 | 1.529 |
| C9-C10 | 1.526 |
| C10-C11 | 1.537 |
| C11-C12 | 1.534 |
| C12-C13 | 1.496 |
| C13:N14 | 1.312 |
| N14:N15 | 1.354 |
| N15:N16 | 1.278 |
| N16:S17 | 1.680 |
| C11-S18 | 1.819 |
| S18-C19 | 1.817 |
| C19-O20 | 1.397 |
| O20-C21 | 1.427 |
| C6-C22 | 1.528 |
| C22-C23 | 1.525 |
| C23-S24 | 1.808 |
| S24-C3 | 1.824 |
| C21-C8 | 1.522 |
| S17:C13 | 1.695 |

| angle | value (degrees) |
| --- | --- |
| C1-C2-C3 | 177.8 |
| C2-C3-C4 | 110.0 |
| C2-C3-S24 | 111.3 |
| C4-C3-S24 | 114.4 |
| C3-C4-C5 | 115.7 |
| C4-C5-C6 | 114.1 |
| C5-C6-C7 | 108.6 |
| C5-C6-C22 | 114.7 |
| C7-C6-C22 | 110.6 |
| C6-C7-C8 | 117.6 |
| C7-C8-C9 | 107.8 |
| C7-C8-C21 | 111.2 |
| C9-C8-C21 | 113.4 |
| C8-C9-C10 | 118.4 |